## Reaction thermochemistry (calculated, isolated molecules, 298.15 K, from a machine-learned potential, ±0.02 eV)

reaction: heat of reaction (eV)
COC(Br)CO + N -> COC(N)CO + Br: 0.101
COC(Br)CO + ClCl -> COC(Br)C(O)Cl + Cl: -1.350
COC(Br)CO + C -> CCO + COCBr: 0.353
COC(Br)CO -> C=C(Br)OC + O: 0.523
COC(Br)CO + ClCl -> COC(Cl)(Br)CO + Cl: -1.199
COC(Br)CO -> COC(Br)C=O + [H][H]: 0.969
COC(Br)CO -> COC=CO + Br: 0.736
COC(Br)CO + Cl -> COC(Cl)CO + Br: 0.063